Conformers (calculated, isolated molecules, atoms numbered as in the SMILES, hydrogens last, from a machine-learned potential, ±0.004 eV)

**CS(=O)(=O)[C@H]1CC[C@H]2SCNC[C@@H]2CCS1**

| conformer | shape | energy above the lowest (eV) |
| --- | --- | --- |
| 1 | C1-S2-C5-C6 174°; C7 on C8 equatorial; C14 on C13 equatorial | 0.000 |
| 2 | C1-S2-C5-C6 178° | 0.001 |
| 3 | C1-S2-C5-C6 178° | 0.039 |
| 4 | C1-S2-C5-C6 173°; C7 on C8 axial; C14 on C13 axial | 0.086 |
| 5 | C1-S2-C5-C6 176° | 0.106 |

**CS(=O)(=O)[C@H]1CC[C@@H]2SCNC[C@@H]2CCS1**

| conformer | shape | energy above the lowest (eV) |
| --- | --- | --- |
| 1 | C1-S2-C5-C6 62°; C7 on C8 axial; C14 on C13 equatorial | 0.000 |
| 2 | C1-S2-C5-C6 162°; C7 on C8 equatorial; C14 on C13 axial | 0.022 |
| 3 | C1-S2-C5-C6 174°; C7 on C8 axial; C14 on C13 equatorial | 0.031 |
| 4 | C1-S2-C5-C6 173° | 0.077 |
| 5 | C1-S2-C5-C6 173° | 0.111 |

**CS(=O)(=O)[C@H]1CCC[C@H]([C@H](Oc2ccsc2)C(=O)O)C1**

| conformer | shape | energy above the lowest (eV) |
| --- | --- | --- |
| 1 | C1-S2-C5-C6 170°; C8-C9-C10-O11 55°; C9-C10-O11-C12 168°; C10-O11-C12-C13 178°; C9-C10-C17-O18 -86° | 0.000 |
| 2 | C1-S2-C5-C6 167°; C8-C9-C10-O11 60°; C9-C10-O11-C12 104°; C10-O11-C12-C13 -35°; C9-C10-C17-O18 -71°; S2 on C5 equatorial; C10 on C9 axial | 0.036 |
| 3 | C1-S2-C5-C6 57°; C8-C9-C10-O11 52°; C9-C10-O11-C12 170°; C10-O11-C12-C13 178°; C9-C10-C17-O18 83° | 0.039 |
| 4 | C1-S2-C5-C6 68°; C8-C9-C10-O11 -177°; C9-C10-O11-C12 171°; C10-O11-C12-C13 -180°; C9-C10-C17-O18 -99° | 0.049 |
| 5 | C1-S2-C5-C6 56°; C8-C9-C10-O11 -72°; C9-C10-O11-C12 172°; C10-O11-C12-C13 -7°; C9-C10-C17-O18 -87° | 0.078 |